Acidities of Nc1ocnc1C(=O)O (calculated, gas phase, 298.15 K, ±2 kJ/mol)

ion formed	atom	deprotonation enthalpy (kJ/mol)
[NH-]c1ocnc1C(=O)O	N	1420
Nc1ocnc1C(=O)[O-]	O	1423